**Bond dissociation enthalpies (calculated, gas phase, 298.15 K, some bonds left out, ±2 kJ/mol)**

COc1ccc2ccc(C)nc2c1:

{"bond": "C-O", "radicals_formed": "[CH3] + Cc1ccc2ccc([O])cc2n1", "bond_dissociation_enthalpy_kj_per_mol": 274}
{"bond": "C-H", "radicals_formed": "[CH2]c1ccc2ccc(OC)cc2n1 + [H]", "bond_dissociation_enthalpy_kj_per_mol": 380}
{"bond": "C-H", "radicals_formed": "[CH2]Oc1ccc2ccc(C)nc2c1 + [H]", "bond_dissociation_enthalpy_kj_per_mol": 411}
{"bond": "C-C", "radicals_formed": "COc1ccc2cc[c]nc2c1 + [CH3]", "bond_dissociation_enthalpy_kj_per_mol": 414}
{"bond": "C-O", "radicals_formed": "C[O] + Cc1ccc2cc[c]cc2n1", "bond_dissociation_enthalpy_kj_per_mol": 432}
{"bond": "C-H", "radicals_formed": "COc1ccc2[c]cc(C)nc2c1 + [H]", "bond_dissociation_enthalpy_kj_per_mol": 469}
{"bond": "C-H", "radicals_formed": "COc1c[c]c2ccc(C)nc2c1 + [H]", "bond_dissociation_enthalpy_kj_per_mol": 472}
{"bond": "C-H", "radicals_formed": "COc1ccc2c[c]c(C)nc2c1 + [H]", "bond_dissociation_enthalpy_kj_per_mol": 472}
{"bond": "C-H", "radicals_formed": "COc1[c]cc2ccc(C)nc2c1 + [H]", "bond_dissociation_enthalpy_kj_per_mol": 479}
{"bond": "C-H", "radicals_formed": "COc1[c]c2nc(C)ccc2cc1 + [H]", "bond_dissociation_enthalpy_kj_per_mol": 482}

C#CCC(C)CNC(C)=O:

{"bond": "C-C", "radicals_formed": "C#C[CH2] + C[CH]CNC(C)=O", "bond_dissociation_enthalpy_kj_per_mol": 332}
{"bond": "C-C", "radicals_formed": "C#CC[CH]C + [CH2]NC(C)=O", "bond_dissociation_enthalpy_kj_per_mol": 353}
{"bond": "C-C", "radicals_formed": "C#CCC(C)CN[C]=O + [CH3]", "bond_dissociation_enthalpy_kj_per_mol": 370}
{"bond": "C-H", "radicals_formed": "C#C[CH]C(C)CNC(C)=O + [H]", "bond_dissociation_enthalpy_kj_per_mol": 372}
{"bond": "C-C", "radicals_formed": "C#CC[CH]CNC(C)=O + [CH3]", "bond_dissociation_enthalpy_kj_per_mol": 381}
{"bond": "C-H", "radicals_formed": "C#CCC(C)[CH]NC(C)=O + [H]", "bond_dissociation_enthalpy_kj_per_mol": 397}
{"bond": "C-N", "radicals_formed": "C#CCC(C)C[NH] + C[C]=O", "bond_dissociation_enthalpy_kj_per_mol": 404}
{"bond": "C-N", "radicals_formed": "C#CCC([CH2])C + CC([NH])=O", "bond_dissociation_enthalpy_kj_per_mol": 407}
{"bond": "C-H", "radicals_formed": "C#CCC(C)CNC([CH2])=O + [H]", "bond_dissociation_enthalpy_kj_per_mol": 412}
{"bond": "C-H", "radicals_formed": "C#CC[C](C)CNC(C)=O + [H]", "bond_dissociation_enthalpy_kj_per_mol": 415}
{"bond": "C-H", "radicals_formed": "C#CCC([CH2])CNC(C)=O + [H]", "bond_dissociation_enthalpy_kj_per_mol": 427}
{"bond": "N-H", "radicals_formed": "C#CCC(C)C[N]C(C)=O + [H]", "bond_dissociation_enthalpy_kj_per_mol": 453}
{"bond": "C-C", "radicals_formed": "[C]#C + [CH2]C(C)CNC(C)=O", "bond_dissociation_enthalpy_kj_per_mol": 529}
{"bond": "C-H", "radicals_formed": "[C]#CCC(C)CNC(C)=O + [H]", "bond_dissociation_enthalpy_kj_per_mol": 556}

C=CC(N)C(=O)OCC(C)C:

{"bond": "C-N", "radicals_formed": "C=C[CH]C(=O)OCC(C)C + [NH2]", "bond_dissociation_enthalpy_kj_per_mol": 284}
{"bond": "C-C", "radicals_formed": "C=C[CH]N + CC(C)CO[C]=O", "bond_dissociation_enthalpy_kj_per_mol": 296}
{"bond": "C-H", "radicals_formed": "C=C[C](N)C(=O)OCC(C)C + [H]", "bond_dissociation_enthalpy_kj_per_mol": 297}
{"bond": "C-C", "radicals_formed": "[CH]=C + CC(C)COC(=O)[CH]N", "bond_dissociation_enthalpy_kj_per_mol": 339}
{"bond": "C-C", "radicals_formed": "[CH2]OC(=O)C(N)C=C + C[CH]C", "bond_dissociation_enthalpy_kj_per_mol": 374}
{"bond": "C-C", "radicals_formed": "C=CC(N)C(=O)OC[CH]C + [CH3]", "bond_dissociation_enthalpy_kj_per_mol": 375}
{"bond": "C-H", "radicals_formed": "C=CC(N)C(=O)OC[C](C)C + [H]", "bond_dissociation_enthalpy_kj_per_mol": 408}
{"bond": "C-H", "radicals_formed": "C=CC(N)C(=O)O[CH]C(C)C + [H]", "bond_dissociation_enthalpy_kj_per_mol": 413}
{"bond": "C-O", "radicals_formed": "C=CC(N)[C]=O + CC(C)C[O]", "bond_dissociation_enthalpy_kj_per_mol": 416}
{"bond": "N-H", "radicals_formed": "C=CC([NH])C(=O)OCC(C)C + [H]", "bond_dissociation_enthalpy_kj_per_mol": 425}
{"bond": "C-H", "radicals_formed": "[CH2]C(C)COC(=O)C(N)C=C + [H]", "bond_dissociation_enthalpy_kj_per_mol": 427}
{"bond": "C-H", "radicals_formed": "C=[C]C(N)C(=O)OCC(C)C + [H]", "bond_dissociation_enthalpy_kj_per_mol": 460}
{"bond": "C-H", "radicals_formed": "[CH]=CC(N)C(=O)OCC(C)C + [H]", "bond_dissociation_enthalpy_kj_per_mol": 468}